# Calculated geometry (gas phase, Å, at the energy minimum)

## NS(=O)(=O)[C@@H]1CCC[C@@H]2OCC[C@@H]21, C8H15NO3S

Rotational constants (GHz): 1.273, 0.551, 0.448

28
NS(=O)(=O)[C@@H]1CCC[C@@H]2OCC[C@@H]21
N -1.281 -2.788 1.826
S -1.464 -1.867 0.471
O -1.438 -2.742 -0.661
O -2.569 -0.989 0.703
C 0.038 -0.907 0.443
C 0.107 0.061 1.619
C 1.395 0.875 1.535
C 1.437 1.661 0.231
C 1.373 0.734 -0.976
O 1.170 1.470 -2.174
C -0.227 1.471 -2.503
C -0.943 0.649 -1.433
C 0.193 -0.241 -0.925
H -1.192 -3.765 1.589
H -2.033 -2.616 2.478
H 0.826 -1.658 0.551
H -0.756 0.727 1.595
H 0.062 -0.501 2.552
H 2.257 0.204 1.596
H 1.461 1.551 2.388
H 2.338 2.269 0.159
H 0.586 2.346 0.194
H 2.322 0.201 -1.077
H -0.582 2.500 -2.550
H -0.339 1.020 -3.490
H -1.334 1.282 -0.638
H -1.774 0.075 -1.837
H 0.368 -1.022 -1.666

## NS(=O)(=O)[C@@H]1CCC[C@@H]2OCC[C@H]21, C8H15NO3S

Rotational constants (GHz): 1.185, 0.564, 0.426

28
NS(=O)(=O)[C@@H]1CCC[C@@H]2OCC[C@H]21
N -1.508 3.110 0.702
S -0.411 2.361 -0.275
O -0.894 2.482 -1.616
O 0.893 2.824 0.088
C -0.540 0.653 0.206
C -0.249 0.466 1.699
C -0.281 -1.011 2.102
C 0.654 -1.875 1.253
C 0.295 -1.647 -0.192
O 1.127 -2.335 -1.102
C 1.023 -1.658 -2.367
C 0.328 -0.307 -2.109
C 0.442 -0.189 -0.595
H -2.215 3.572 0.150
H -1.053 3.736 1.350
H -1.570 0.373 -0.033
H 0.740 0.882 1.904
H -0.973 1.028 2.288
H -1.303 -1.387 2.003
H -0.019 -1.096 3.156
H 0.554 -2.927 1.519
H 1.695 -1.587 1.410
H -0.755 -1.948 -0.349
H 2.034 -1.535 -2.752
H 0.457 -2.278 -3.064
H -0.721 -0.342 -2.403
H 0.796 0.513 -2.645
H 1.456 0.123 -0.327

## CC(=O)N[C@@]1([P@@](C)CC#N)CCC[C@@H]1O, C10H17N2O2P

Rotational constants (GHz): 0.820, 0.443, 0.394

32
CC(=O)N[C@@]1([P@@](C)CC#N)CCC[C@@H]1O
C -1.492 2.396 -2.772
C -0.511 1.868 -1.756
O 0.449 2.533 -1.391
N -0.768 0.623 -1.282
C 0.004 -0.031 -0.221
P -0.479 0.907 1.344
C -2.089 0.105 1.716
C 0.574 0.159 2.692
C 0.395 -1.259 2.957
N 0.211 -2.388 3.136
C -0.281 -1.552 -0.255
C 1.022 -2.215 -0.722
C 2.096 -1.288 -0.170
C 1.538 0.084 -0.498
O 2.190 1.101 0.219
H -0.935 2.815 -3.605
H -2.181 1.638 -3.136
H -2.060 3.202 -2.311
H -1.595 0.157 -1.610
H -2.034 -0.975 1.849
H -2.789 0.335 0.912
H -2.486 0.549 2.629
H 0.335 0.714 3.600
H 1.610 0.370 2.434
H -1.130 -1.785 -0.900
H -0.527 -1.923 0.736
H 1.075 -2.234 -1.812
H 1.108 -3.238 -0.363
H 3.080 -1.437 -0.609
H 2.186 -1.409 0.911
H 1.647 0.253 -1.574
H 1.837 1.925 -0.149

## CC(=O)N[C@@]1([P@@](C)CC#N)CCC[C@H]1O, C10H17N2O2P

Rotational constants (GHz): 0.631, 0.585, 0.410

32
CC(=O)N[C@@]1([P@@](C)CC#N)CCC[C@H]1O
C -3.461 -0.272 -0.265
C -2.080 0.026 -0.793
O -1.913 0.638 -1.844
N -1.067 -0.465 -0.043
C 0.356 -0.253 -0.225
P 1.013 1.295 0.641
C -0.451 2.388 0.572
C 0.944 0.803 2.443
C -0.305 0.184 2.860
N -1.316 -0.321 3.112
C 1.133 -1.498 0.221
C 2.536 -1.286 -0.344
C 2.314 -0.495 -1.650
C 0.829 -0.110 -1.700
O 0.168 -1.023 -2.545
H -4.083 0.606 -0.418
H -3.462 -0.548 0.787
H -3.885 -1.089 -0.848
H -1.334 -0.896 0.827
H -0.696 2.579 -0.472
H -0.200 3.334 1.049
H -1.325 1.956 1.062
H 1.106 1.711 3.024
H 1.771 0.127 2.656
H 1.109 -1.672 1.298
H 0.656 -2.351 -0.265
H 3.146 -0.706 0.350
H 3.047 -2.232 -0.511
H 2.944 0.391 -1.681
H 2.527 -1.092 -2.533
H 0.682 0.908 -2.066
H -0.704 -0.636 -2.701

## CC(=O)N[C@@]1([P@](C)CC#N)CCC[C@H]1O, C10H17N2O2P

Rotational constants (GHz): 0.753, 0.534, 0.395

32
CC(=O)N[C@@]1([P@](C)CC#N)CCC[C@H]1O
C -2.067 -1.219 -2.459
C -1.249 -1.246 -1.196
O -0.924 -2.306 -0.666
N -0.916 -0.039 -0.686
C -0.113 0.234 0.495
P 1.730 0.385 0.145
C 1.767 1.785 -1.037
C 1.983 -1.050 -1.024
C 1.486 -0.844 -2.376
N 1.095 -0.628 -3.444
C -0.617 1.520 1.162
C 0.015 1.501 2.553
C 0.138 0.004 2.906
C -0.257 -0.793 1.654
O -1.592 -1.219 1.807
H -2.209 -0.217 -2.857
H -1.557 -1.825 -3.203
H -3.035 -1.670 -2.251
H -1.227 0.766 -1.202
H 2.748 1.807 -1.512
H 1.644 2.718 -0.491
H 1.013 1.709 -1.820
H 3.054 -1.241 -1.074
H 1.498 -1.928 -0.597
H -0.394 2.422 0.591
H -1.702 1.425 1.240
H 1.000 1.966 2.531
H -0.589 2.050 3.272
H -0.537 -0.289 3.707
H 1.152 -0.242 3.213
H 0.392 -1.657 1.503
H -1.732 -1.878 1.116

## C#CCC(=O)/C=C(/O)C(C)=O, C8H8O3

Rotational constants (GHz): 1.815, 0.663, 0.559

19
C#CCC(=O)/C=C(/O)C(C)=O
C 2.343 0.248 -2.738
C 1.320 0.804 -2.428
C 0.077 1.452 -2.023
C -0.516 0.861 -0.744
O -1.703 0.607 -0.695
C 0.432 0.727 0.367
C 0.350 -0.011 1.496
O 1.323 0.135 2.406
C -0.637 -1.078 1.925
C -1.748 -1.586 1.071
O -0.426 -1.544 3.033
H 3.243 -0.238 -3.021
H 0.264 2.514 -1.838
H -0.679 1.377 -2.800
H 1.335 1.319 0.278
H 1.095 -0.484 3.123
H -1.417 -1.751 0.049
H -2.543 -0.846 1.022
H -2.112 -2.507 1.516